Electron affinities of radicals (calculated, gas phase, 298.15 K, ±0.02 eV):

radical: anion | electron affinity (eV)
O=C(O)[C](C(=O)O)C1CC1: O=C(O)[C-](C(=O)O)C1CC1 | 3.019
[O]C(=O)C(C(=O)O)C1CC1: O=C([O-])C(C(=O)O)C1CC1 | 4.552